Calculated forces (±0.009 eV/Å), one bond to hydrogen stretched or pressed. Atoms in the order of the SMILES, hydrogens last

| molecule | bond | relaxed length (Å) | length (Å) | force on H, away from its neighbour (eV/Å) | energy above the relaxed shape (eV) |
| --- | --- | --- | --- | --- | --- |
| N#CC[C@@H]1COC(=O)[C@H]1Cl | C9–H16 | 1.092 | 1.005 | 3.675 | 0.148 |
| O=NOC[C@@H](O)CCc1ccccc1 | C7–H20 | 1.093 | 0.962 | 6.220 | 0.356 |
| CC(=O)[C@@](N)(O)CCCO | C8–H20 | 1.091 | 1.418 | -4.384 | 0.970 |
| CC(C)(C)C(=O)/C=C/[C@@H](O)OC(F)(F)F | C4–H24 | 1.090 | 1.308 | -3.928 | 0.524 |
| C=C(C)/C=C\C(=O)O | C3–H12 | 1.086 | 0.999 | 3.800 | 0.152 |
| COC(=O)[C@@H](N)C(=O)NCBr | C10–H20 | 1.083 | 0.996 | 3.853 | 0.153 |
| CS[C@@H]1C(=O)OC[C@H]1c1ccc(N)cc1 | C11–H24 | 1.082 | 0.996 | 3.861 | 0.153 |